**Computed tautomeric equilibria (isolated molecules, 298.15 K, ±0.6 kcal/mol)**

| tautomer A | tautomer B | ΔH (A to B) (kcal/mol) | ΔG (A to B) (kcal/mol) |
| --- | --- | --- | --- |
| CC(=O)CCCCC=O | C=C(O)CCCC=CO | 20.5 | 21.5 |
| CC(=O)CCCCC=O | CC(O)=CCCCC=O | 7.8 | 9.6 |
| CC(=O)CCCCC=O | CC(O)=CCCC=CO | 18.3 | 19.6 |
| CC(=O)CCCCC=O | C=C(O)CCCCC=O | 11.7 | 12.7 |
| NCc1cccc(C(=O)C[N+](=O)[O-])c1 | NCc1cccc(C(=O)C=[N+]([O-])O)c1 | 2.8 | 3.9 |
| NCc1cccc(C(=O)C[N+](=O)[O-])c1 | NCc1cccc(C(O)=C=[N+]([O-])O)c1 | 45.4 | 45.0 |
| NCc1cccc(C(=O)C[N+](=O)[O-])c1 | NCc1cccc(C(O)=C[N+](=O)[O-])c1 | -0.5 | 0.5 |
| C=CCC1NC(=O)C1c1ccco1 | C=CCC1N=C(O)C1c1ccco1 | 16.0 | 16.7 |
| C=CCC1NC(=O)C1c1ccco1 | C=CCC1NC(O)=C1c1ccco1 | 25.3 | 25.4 |
| CC(=O)CC(C)Cc1ccccc1 | C=C(O)CC(C)Cc1ccccc1 | 11.9 | 12.6 |
| CC(=O)CC(C)Cc1ccccc1 | CC(O)=CC(C)Cc1ccccc1 | 9.2 | 10.0 |
| C=CC(NC=CC#N)c1ccncc1 | C=CC(N=CCC#N)c1ccncc1 | 3.6 | 3.2 |
| C=CC(SC#N)[N+](=O)[O-] | C=CC(SC#N)=[N+]([O-])O | 6.5 | 6.8 |
| CC(C)CNS(=O)(=O)c1cccc(O)c1 | CC(C)CNS(=O)(=O)C1=CC=CC(=O)C1 | 17.4 | 16.7 |
| O=CCCC(=O)[SiH3] | O=C([SiH3])CC=CO | 6.9 | 7.7 |
| O=CCCC(=O)[SiH3] | O=CCC=C(O)[SiH3] | 4.1 | 5.1 |
| O=CCCC(=O)[SiH3] | OC=CC=C(O)[SiH3] | 8.2 | 9.2 |
| CC(=O)c1nc2ccc(C(=O)O)cc2[nH]1 | C=C(O)C1=NC2=CC(C(=O)O)C=CC2=N1 | 46.2 | 46.8 |
| CC(=O)c1nc2ccc(C(=O)O)cc2[nH]1 | CC(=O)C1=Nc2cc(=C(O)O)ccc2=N1 | 47.0 | 46.8 |
| CC(=O)c1nc2ccc(C(=O)O)cc2[nH]1 | CC(=O)C1N=c2ccc(C(=O)O)cc2=N1 | 38.3 | 37.9 |
| CC(=O)c1nc2ccc(C(=O)O)cc2[nH]1 | CC(=O)C1=NC2=CC(C(=O)O)C=CC2=N1 | 43.6 | 43.2 |
| O=C1NC(=O)C(c2ccncc2)C1CO | O=C1N=C(O)C(CO)C1=C1C=CNC=C1 | 26.2 | 26.5 |
| O=C1NC(=O)C(c2ccncc2)C1CO | OCC1=C(O)N=C(O)C1=C1C=CNC=C1 | 37.2 | 37.2 |
| O=C1NC(=O)C(c2ccncc2)C1CO | O=C1N=C(O)C(=C2C=CNC=C2)C1CO | 24.2 | 24.8 |
| O=C1NC(=O)C(c2ccncc2)C1CO | OCC1=C(O)N=C(O)C1c1ccncc1 | 32.5 | 31.9 |
| CN1CCC(CN)CC1=O | CN1CCC(CN)C=C1O | 24.0 | 24.7 |